Relaxed molecules: calculated positions (Å); atoms in no particular order

atom x y z
C1 -0.562 -0.939 -0.077
H2 2.709 -0.647 0.579
H3 -1.905 1.875 -1.118
C4 -1.998 0.996 -0.480
H5 1.857 -0.147 -0.881
C6 -1.295 -0.345 -2.379
H7 -1.734 1.282 0.533
H8 2.076 0.433 2.845
C9 1.075 0.716 0.950
O10 -1.059 -2.760 -1.332
C11 0.032 -0.375 1.189
H12 -0.848 -3.689 -1.230
H13 0.491 -1.214 1.713
C14 1.593 1.236 2.285
H15 -0.478 -0.961 -2.734
H16 0.783 1.631 2.900
H17 -2.234 -0.857 -2.598
C18 2.218 0.195 0.089
H19 2.962 0.973 -0.080
N20 -1.122 -0.048 -0.971
H21 0.597 1.543 0.419
N22 -0.397 -2.212 -0.200
H23 2.325 2.029 2.140
H24 -3.046 0.680 -0.486
H25 -1.280 0.605 -2.917
H26 -0.760 0.002 1.838

Bonds of each atom but hydrogen, with their lengths:
C1: C11 1.508, N20 1.381, N22 1.290
C4: H3 1.090, H7 1.085, N20 1.449, H24 1.095
C6: H15 1.083, H17 1.092, N20 1.449, H25 1.092
C9: C11 1.528, C14 1.523, C18 1.523, H21 1.093
O10: H12 0.958, N22 1.421
C11: C1 1.508, C9 1.528, H13 1.090, H26 1.091
C14: H8 1.092, C9 1.523, H16 1.091, H23 1.089
C18: H2 1.091, H5 1.090, C9 1.523, H19 1.090
N20: C1 1.381, C4 1.449, C6 1.449
N22: C1 1.290, O10 1.421

Double bond: C1=N22

C1=N22 Z: N20 and O10 on the same side

SMILES: CC(C)C/C(=N/O)N(C)C

Atoms in the order of the SMILES: C14, C9, C18, C11, C1, N22, O10, N20, C4, C6

atom x y z
C1 1.916 -1.574 -3.540
C2 -1.500 1.328 3.366
H3 -1.220 -0.309 2.028
H4 1.223 2.010 0.839
H5 -1.212 -0.653 -1.218
C6 -0.154 0.904 -0.213
C7 2.107 -1.243 -0.787
H8 -3.460 1.681 1.417
C9 -0.761 1.484 1.007
H10 2.178 -1.103 0.283
H11 -0.025 1.587 -1.047
C12 -1.610 0.709 1.978
C13 -3.056 0.669 1.499
C14 3.126 -1.809 -2.899
H15 -3.135 0.196 0.521
H16 -0.138 -0.995 -3.305
H17 4.155 -1.829 -1.015
N18 0.676 1.168 0.976
H19 -1.026 2.536 0.940
H20 1.835 -1.704 -4.610
C21 0.886 -1.006 -1.422
H22 -0.410 -1.155 0.269
C23 3.218 -1.643 -1.521
H24 -2.075 0.759 4.096
H25 -1.886 2.350 3.360
H26 -0.461 1.358 3.693
H27 -3.685 0.116 2.198
C28 -0.303 -0.539 -0.624
C29 0.805 -1.173 -2.803
H30 3.990 -2.124 -3.468

Bonds of each atom but hydrogen, with their lengths:
C1: C14 1.389, H20 1.081, C29 1.392
C2: C12 1.524, H24 1.090, H25 1.092, H26 1.090
C6: C9 1.481, H11 1.086, N18 1.474, C28 1.508
C7: H10 1.081, C21 1.397, C23 1.390
C9: C6 1.481, C12 1.505, N18 1.472, H19 1.087
C12: C2 1.524, H3 1.091, C9 1.505, C13 1.524
C13: H8 1.093, C12 1.524, H15 1.089, H27 1.091
C14: C1 1.389, C23 1.391, H30 1.081
N18: H4 1.013, C6 1.474, C9 1.472
C21: C7 1.397, C28 1.506, C29 1.393
C23: C7 1.390, C14 1.391, H17 1.081
C28: H5 1.092, C6 1.508, C21 1.506, H22 1.090
C29: C1 1.392, H16 1.083, C21 1.393

Aromatic bonds: C1:C14, C1:C29, C7:C21, C7:C23, C14:C23, C21:C29

SMILES: CC(C)[C@H]1N[C@H]1Cc1ccccc1

Atoms in the order of the SMILES: C2, C12, C13, C9, N18, C6, C28, C21, C29, C1, C14, C23, C7